Computed tautomers (gas phase, 298.15 K, ±1.2 to 3 kJ/mol)

tautomer A,tautomer B,ΔH (A to B) (kJ/mol),ΔG (A to B) (kJ/mol),B at equilibrium (%)
C=C1NC(CO)=CO1,Cc1nc(CO)co1,-109.3,-111.1,>99
C=C1NC([N+](=O)[O-])=CO1,Cc1nc([N+](=O)[O-])co1,-104.5,-106.6,>99
C=C1NC=CO1,Cc1ncco1,-108.4,-109.6,>99
FC(F)(F)C1=COC(=Cc2ccccc2)N1,FC(F)(F)c1coc(Cc2ccccc2)n1,-88.3,-88.3,>99
Fc1coc(=S)[nH]1,Fc1coc(S)n1,-11.5,-12.8,>99